## Computed bond dissociation enthalpies (gas phase, 298.15 K, some bonds left out, machine-learned potential, ±0.5 kcal/mol)

### 2-carboxymethylfuran (O=C(O)Cc1ccco1)

| bond | radicals formed | bond dissociation enthalpy (kcal/mol) |
| --- | --- | --- |
| C-O | O=[C]Cc1ccco1 + hydroxyl radical ([OH]) | 109.4 |
| C-C | O=[C]O + [CH2]c1ccco1 | 75.7 |
| C-C | [CH2]C(=O)O + [c]1ccco1 | 106.5 |
| O-H | [O]C(=O)Cc1ccco1 + hydrogen atom ([H]) | 109.3 |
| C-H | O=C(O)[CH]c1ccco1 + hydrogen atom ([H]) | 78.8 |
| C-H | O=C(O)Cc1[c]cco1 + hydrogen atom ([H]) | 120.0 |
| C-H | O=C(O)Cc1c[c]co1 + hydrogen atom ([H]) | 120.0 |
| C-H | O=C(O)Cc1cc[c]o1 + hydrogen atom ([H]) | 120.0 |

### CS(=O)(=O)c1cccc(NC(=O)CCN)c1

| bond | radicals formed | bond dissociation enthalpy (kcal/mol) |
| --- | --- | --- |
| C-S | methyl radical ([CH3]) + NCCC(=O)Nc1cccc([S](=O)=O)c1 | 71.6 |
| C-S | C[S](=O)=O + NCCC(=O)Nc1c[c]ccc1 | 83.6 |
| C-N | CS(=O)(=O)c1c[c]ccc1 + [NH]C(=O)CCN | 113.4 |
| C-N | CS(=O)(=O)c1cccc([NH])c1 + NCC[C]=O | 87.8 |
| C-C | CS(=O)(=O)c1cccc(N[C]=O)c1 + [CH2]CN | 92.4 |
| C-C | [CH2]C(=O)Nc1cccc(S(C)(=O)=O)c1 + [CH2]N | 83.1 |
| C-N | [CH2]CC(=O)Nc1cccc(S(C)(=O)=O)c1 + amino radical ([NH2]) | 89.8 |
| C-H | [CH2]S(=O)(=O)c1cccc(NC(=O)CCN)c1 + hydrogen atom ([H]) | 104.2 |
| C-H | CS(=O)(=O)c1[c]ccc(NC(=O)CCN)c1 + hydrogen atom ([H]) | 114.8 |
| C-H | CS(=O)(=O)c1c[c]cc(NC(=O)CCN)c1 + hydrogen atom ([H]) | 112.8 |
| C-H | CS(=O)(=O)c1cc[c]c(NC(=O)CCN)c1 + hydrogen atom ([H]) | 113.4 |
| N-H | CS(=O)(=O)c1cccc([N]C(=O)CCN)c1 + hydrogen atom ([H]) | 100.9 |
| C-H | CS(=O)(=O)c1cccc(NC(=O)[CH]CN)c1 + hydrogen atom ([H]) | 95.7 |
| C-H | CS(=O)(=O)c1cccc(NC(=O)C[CH]N)c1 + hydrogen atom ([H]) | 92.8 |
| N-H | CS(=O)(=O)c1cccc(NC(=O)CC[NH])c1 + hydrogen atom ([H]) | 101.1 |
| C-H | CS(=O)(=O)c1[c]c(NC(=O)CCN)ccc1 + hydrogen atom ([H]) | 114.0 |

### N#CCC1CCCC1=O

| bond | radicals formed | bond dissociation enthalpy (kcal/mol) |
| --- | --- | --- |
| C-C | [C]#N + [CH2]C1CCCC1=O | 121.1 |
| C-C | [CH2]C#N + O=C1[CH]CCC1 | 75.3 |
| C-H | N#C[CH]C1CCCC1=O + hydrogen atom ([H]) | 93.1 |
| C-H | N#CC[C]1CCCC1=O + hydrogen atom ([H]) | 89.5 |
| C-H | N#CCC1[CH]CCC1=O + hydrogen atom ([H]) | 99.3 |
| C-H | N#CCC1C[CH]CC1=O + hydrogen atom ([H]) | 98.7 |
| C-H | N#CCC1CC[CH]C1=O + hydrogen atom ([H]) | 91.4 |

### CP(C)CC(=O)SCC(C)(C)C

| bond | radicals formed | bond dissociation enthalpy (kcal/mol) |
| --- | --- | --- |
| C-P | methyl radical ([CH3]) + C[P]CC(=O)SCC(C)(C)C | 74.6 |
| C-P | C[P]C + [CH2]C(=O)SCC(C)(C)C | 70.0 |
| C-C | [CH2]P(C)C + CC(C)(C)CS[C]=O | 79.6 |
| C-S | CP(C)C[C]=O + CC(C)(C)C[S] | 76.1 |
| C-S | CP(C)CC(=O)[S] + [CH2]C(C)(C)C | 74.3 |
| C-C | [CH2]SC(=O)CP(C)C + tert-butyl radical (C[C](C)C) | 82.1 |
| C-C | C[C](C)CSC(=O)CP(C)C + methyl radical ([CH3]) | 86.5 |
| C-H | [CH2]P(C)CC(=O)SCC(C)(C)C + hydrogen atom ([H]) | 97.6 |
| C-H | CP(C)[CH]C(=O)SCC(C)(C)C + hydrogen atom ([H]) | 89.6 |
| C-H | CP(C)CC(=O)S[CH]C(C)(C)C + hydrogen atom ([H]) | 95.5 |
| C-H | [CH2]C(C)(C)CSC(=O)CP(C)C + hydrogen atom ([H]) | 101.9 |

### CC1CCCC(C#N)O1

| bond | radicals formed | bond dissociation enthalpy (kcal/mol) |
| --- | --- | --- |
| C-C | methyl radical ([CH3]) + N#CC1CCC[CH]O1 | 90.7 |
| C-C | CC1CCC[CH]O1 + [C]#N | 115.3 |
| C-H | [CH2]C1CCCC(C#N)O1 + hydrogen atom ([H]) | 103.1 |
| C-H | C[C]1CCCC(C#N)O1 + hydrogen atom ([H]) | 96.2 |
| C-H | CC1[CH]CCC(C#N)O1 + hydrogen atom ([H]) | 100.7 |
| C-H | CC1C[CH]CC(C#N)O1 + hydrogen atom ([H]) | 99.6 |
| C-H | CC1CC[CH]C(C#N)O1 + hydrogen atom ([H]) | 101.2 |
| C-H | CC1CCC[C](C#N)O1 + hydrogen atom ([H]) | 88.3 |

### NCn1nnc2c(C=NO)cc(CCC3(NO)CCC3)cc21

| bond | radicals formed | bond dissociation enthalpy (kcal/mol) |
| --- | --- | --- |
| C-N | amino radical ([NH2]) + [CH2]n1nnc2c(C=NO)cc(CCC3(NO)CCC3)cc21 | 83.8 |
| C-N | [CH2]N + ON=Cc1cc(CCC2(NO)CCC2)cc2c1N=N[N]2 | 85.6 |
| C-C | NCn1nnc2[c]cc(CCC3(NO)CCC3)cc21 + [CH]=NO | 114.3 |
| N-O | [N]=Cc1cc(CCC2(NO)CCC2)cc2c1nnn2CN + hydroxyl radical ([OH]) | 62.9 |
| C-C | NCn1nnc2c(C=NO)c[c]cc21 + [CH2]CC1(NO)CCC1 | 104.6 |
| C-C | [CH2]c1cc(C=NO)c2nnn(CN)c2c1 + [CH2]C1(NO)CCC1 | 79.2 |
| C-N | NCn1nnc2c(C=NO)cc(CC[C]3CCC3)cc21 + [NH]O | 72.7 |
| N-O | [NH]C1(CCc2cc(C=NO)c3nnn(CN)c3c2)CCC1 + hydroxyl radical ([OH]) | 63.2 |
| N-H | [NH]Cn1nnc2c(C=NO)cc(CCC3(NO)CCC3)cc21 + hydrogen atom ([H]) | 103.7 |
| C-H | N[CH]n1nnc2c(C=NO)cc(CCC3(NO)CCC3)cc21 + hydrogen atom ([H]) | 93.4 |
| O-H | NCn1nnc2c(C=N[O])cc(CCC3(NO)CCC3)cc21 + hydrogen atom ([H]) | 83.4 |
| C-H | NCn1nnc2c(C=NO)[c]c(CCC3(NO)CCC3)cc21 + hydrogen atom ([H]) | 114.3 |
| C-H | NCn1nnc2c(C=NO)cc([CH]CC3(NO)CCC3)cc21 + hydrogen atom ([H]) | 90.2 |
| C-H | NCn1nnc2c(C=NO)cc(C[CH]C3(NO)CCC3)cc21 + hydrogen atom ([H]) | 98.8 |
| N-H | NCn1nnc2c(C=NO)cc(CCC3([N]O)CCC3)cc21 + hydrogen atom ([H]) | 82.4 |
| O-H | NCn1nnc2c(C=NO)cc(CCC3(N[O])CCC3)cc21 + hydrogen atom ([H]) | 73.6 |
| C-H | NCn1nnc2c(C=NO)cc(CCC3(NO)[CH]CC3)cc21 + hydrogen atom ([H]) | 101.7 |
| C-H | NCn1nnc2c(C=NO)cc(CCC3(NO)C[CH]C3)cc21 + hydrogen atom ([H]) | 100.2 |
| C-H | NCn1nnc2c(C=NO)cc(CCC3(NO)CCC3)[c]c21 + hydrogen atom ([H]) | 114.0 |